Computed bond lengths and angles (isolated molecules, atoms numbered as in the SMILES, hydrogens last):

O=C(Nc1cnccn1)[C@@H](Oc1ccccc1)[C@@H]1CCCSC1

bond     length (Å)
O1=C2    1.216
C2-N3    1.361
N3-C4    1.395
C4:C5    1.403
C5:N6    1.330
N6:C7    1.335
C7:C8    1.386
C8:N9    1.332
C2-C10   1.528
C10-O11  1.419
O11-C12  1.374
C12:C13  1.391
C13:C14  1.395
C14:C15  1.387
C15:C16  1.393
C16:C17  1.386
C10-C18  1.531
C18-C19  1.543
C19-C20  1.526
C20-C21  1.528
C21-S22  1.824
S22-C23  1.804
N9:C4    1.329
C17:C12  1.393
C23-C18  1.530

angle       value (degrees)
O1-C2-N3    125.2
O1-C2-C10   120.2
N3-C2-C10   114.5
C2-N3-C4    128.3
N3-C4-C5    124.2
N3-C4-N9    113.5
C5-C4-N9    122.3
C4-C5-N6    120.6
C5-N6-C7    117.3
N6-C7-C8    121.6
C7-C8-N9    121.9
C8-N9-C4    116.4
C2-C10-O11  112.8
C2-C10-C18  110.4

CCC[C@@H](CN)CC=O

bond   length (Å)
C1-C2  1.522
C2-C3  1.524
C3-C4  1.529
C4-C5  1.526
C5-N6  1.462
C4-C7  1.532
C7-C8  1.497
C8=O9  1.208

angle     value (degrees)
C1-C2-C3  112.1
C2-C3-C4  114.5
C3-C4-C5  111.7
C3-C4-C7  111.1
C5-C4-C7  109.9
C4-C5-N6  110.7
C4-C7-C8  111.2
C7-C8-O9  125.3

O=[N+]([O-])CNS(=O)(=O)CCl

bond     length (Å)
O1=N2    1.218
N2-O3    1.216
N2-C4    1.528
C4-N5    1.409
N5-S6    1.635
S6=O7    1.419
S6=O8    1.426
S6-C9    1.783
C9-Cl10  1.759

angle       value (degrees)
O1-N2-O3    126.4
O1-N2-C4    118.7
O3-N2-C4    114.9
N2-C4-N5    114.5
C4-N5-S6    123.0
N5-S6-O7    106.8
N5-S6-O8    106.2
N5-S6-C9    106.5
O7-S6-O8    122.8
O7-S6-C9    107.6
O8-S6-C9    105.9
S6-C9-Cl10  111.4

CCBC(N)=O

bond   length (Å)
C1-C2  1.528
C2-B3  1.560
B3-C4  1.554
C4-N5  1.343
C4=O6  1.236

angle     value (degrees)
C1-C2-B3  115.4
C2-B3-C4  121.0
B3-C4-N5  134.3
B3-C4-O6  102.1
N5-C4-O6  123.6

COC(CB(O)O)(OC)[S@@](C)=O

bond     length (Å)
C1-O2    1.424
O2-C3    1.393
C3-C4    1.514
C4-B5    1.585
B5-O6    1.358
B5-O7    1.364
C3-O8    1.404
O8-C9    1.428
C3-S10   1.875
S10-C11  1.793
S10=O12  1.483

angle       value (degrees)
C1-O2-C3    114.7
O2-C3-C4    115.9
O2-C3-O8    112.4
O2-C3-S10   102.6
C4-C3-O8    107.4
C4-C3-S10   111.3
O8-C3-S10   106.8
C3-C4-B5    117.9
C4-B5-O6    124.0
C4-B5-O7    117.0
O6-B5-O7    119.0
C3-O8-C9    116.7
C3-S10-C11  97.8
C3-S10-O12  105.6

C[Si](C)(C)[C@@H]1CCCCC[C@@H](CCS)C1

bond     length (Å)
C1-Si2   1.872
Si2-C3   1.872
Si2-C4   1.872
Si2-C5   1.888
C5-C6    1.538
C6-C7    1.532
C7-C8    1.535
C8-C9    1.532
C9-C10   1.526
C10-C11  1.527
C11-C12  1.535
C12-C13  1.520
C13-S14  1.813
C11-C15  1.539
C15-C5   1.547

angle       value (degrees)
C1-Si2-C3   108.4
C1-Si2-C4   109.6
C1-Si2-C5   110.2
C3-Si2-C4   109.4
C3-Si2-C5   110.0
C4-Si2-C5   109.4
Si2-C5-C6   109.9
Si2-C5-C15  110.9
C6-C5-C15   113.5
C5-C6-C7    118.6
C6-C7-C8    115.7
C7-C8-C9    115.1
C8-C9-C10   117.6
C9-C10-C11  117.3